**Computed geometry (gas phase, Å, at the energy minimum)**

20
C7H10O2S
C 4.164 -0.270 1.658
C -0.120 -0.556 -0.845
H -1.765 -0.340 1.424
H -3.476 0.175 1.419
C -1.368 -0.277 -1.594
H -1.446 -0.919 -2.479
H 0.090 -1.595 -0.625
H -2.471 1.176 -2.096
O -1.521 1.064 -1.913
H 4.092 -1.182 2.248
C 1.914 0.147 0.287
H 5.009 -0.371 0.979
C 0.723 0.407 -0.447
S -2.893 -0.765 -0.637
O -3.936 0.017 -1.369
C 2.932 -0.038 0.913
H 4.367 0.559 2.333
H -2.246 1.170 0.583
C -2.546 0.161 0.858
H 0.498 1.435 -0.698

Structure: CC#C/C=C/[C@H](O)[S@@](C)=O